Conformers, calculated (gas phase, atoms numbered as in the SMILES, hydrogens last, ±0.4 kJ/mol)

**O[C@@H]([C@H]1CCCSCC1)N(Cc1csnc1F)c1cnc[nH]1**

| conformer | shape | ΔE (kJ/mol) |
| --- | --- | --- |
| 1 | H23-O1-C2-C3 -58°; O1-C2-C3-C4 -177°; O1-C2-N10-C11 71°; C2-N10-C11-C12 72°; N10-C11-C12-C13 -113° | 0.0 |
| 2 | H23-O1-C2-C3 75°; O1-C2-C3-C4 176°; O1-C2-N10-C11 63°; C2-N10-C11-C12 167°; N10-C11-C12-C13 100° | 6.1 |
| 3 | H23-O1-C2-C3 -40°; O1-C2-C3-C4 169°; O1-C2-N10-C11 -62°; C2-N10-C11-C12 -154°; N10-C11-C12-C13 23°; hydrogen bond N22-H···O1 2.24 Å | 7.6 |
| 4 | H23-O1-C2-C3 -63°; O1-C2-C3-C4 -85°; O1-C2-N10-C11 65°; C2-N10-C11-C12 71°; N10-C11-C12-C13 -111° | 8.0 |
| 5 | H23-O1-C2-C3 147°; O1-C2-C3-C4 174°; O1-C2-N10-C11 63°; C2-N10-C11-C12 62°; N10-C11-C12-C13 84° | 8.2 |

**O=C=C(CCF)c1ccncc1**

| conformer | shape | ΔE (kJ/mol) |
| --- | --- | --- |
| 1 | C2-C3-C4-C5 102°; C3-C4-C5-F6 -66°; C2-C3-C7-C8 -3° | 0.0 |
| 2 | C2-C3-C4-C5 104°; C3-C4-C5-F6 175°; C2-C3-C7-C8 -4° | 0.2 |
| 3 | C2-C3-C4-C5 -12°; C3-C4-C5-F6 61°; C2-C3-C7-C8 -174° | 1.5 |
| 4 | C2-C3-C4-C5 95°; C3-C4-C5-F6 64°; C2-C3-C7-C8 4° | 4.2 |
| 5 | C2-C3-C4-C5 3°; C3-C4-C5-F6 -179°; C2-C3-C7-C8 180° | 4.7 |

**C=C[C@@H](C=O)CC(=O)O**

| conformer | shape | ΔE (kJ/mol) |
| --- | --- | --- |
| 1 | C1-C2-C3-C4 108°; C2-C3-C4-O5 110°; C2-C3-C6-C7 173°; C3-C6-C7-O8 -14°; C6-C7-O9-H17 179° | 0.0 |
| 2 | C1-C2-C3-C4 119°; C2-C3-C4-O5 123°; C2-C3-C6-C7 74°; C3-C6-C7-O8 23°; C6-C7-O9-H17 -178° | 2.5 |
| 3 | C1-C2-C3-C4 108°; C2-C3-C4-O5 144°; C2-C3-C6-C7 -65°; C3-C6-C7-O8 9°; C6-C7-O9-H17 -180° | 3.5 |
| 4 | C1-C2-C3-C4 -27°; C2-C3-C4-O5 125°; C2-C3-C6-C7 68°; C3-C6-C7-O8 10°; C6-C7-O9-H17 -178° | 3.9 |
| 5 | C1-C2-C3-C4 -125°; C2-C3-C4-O5 134°; C2-C3-C6-C7 74°; C3-C6-C7-O8 31°; C6-C7-O9-H17 -177° | 4.9 |

**O=C(O)CC(=O)OC(=O)O**

| conformer | shape | ΔE (kJ/mol) |
| --- | --- | --- |
| 1 | O1-C2-O3-H11 0°; O1-C2-C4-C5 -6°; C2-C4-C5-O6 100°; C4-C5-O7-C8 175°; C5-O7-C8-O9 -179°; hydrogen bond O10-H···O6 1.67 Å | 0.0 |
| 2 | O1-C2-O3-H11 -1°; O1-C2-C4-C5 -2°; C2-C4-C5-O6 -126°; C4-C5-O7-C8 17°; C5-O7-C8-O9 18° | 7.8 |
| 3 | O1-C2-O3-H11 1°; O1-C2-C4-C5 1°; C2-C4-C5-O6 127°; C4-C5-O7-C8 -18°; C5-O7-C8-O9 -23° | 9.6 |
| 4 | O1-C2-O3-H11 -180°; O1-C2-C4-C5 -180°; C2-C4-C5-O6 -1°; C4-C5-O7-C8 180°; C5-O7-C8-O9 179°; hydrogen bond O3-H···O6 1.81 Å; hydrogen bond O10-H···O6 1.69 Å | 12.6 |
| 5 | O1-C2-O3-H11 0°; O1-C2-C4-C5 173°; C2-C4-C5-O6 122°; C4-C5-O7-C8 -9°; C5-O7-C8-O9 -10° | 13.7 |

**O=C(O)c1nccc(Cl)n1**

| conformer | shape | ΔE (kJ/mol) |
| --- | --- | --- |
| 1 | O1-C2-O3-H11 180°; O1-C2-C4-N5 -180°; hydrogen bond O3-H···N5 1.99 Å | 0.0 |
| 2 | O1-C2-O3-H11 0°; O1-C2-C4-N5 -180° | 9.2 |
| 3 | O1-C2-O3-H11 0°; O1-C2-C4-N5 -1° | 9.3 |

**C[C@@H](CN)CC(F)(F)F**

| conformer | shape | ΔE (kJ/mol) |
| --- | --- | --- |
| 1 | C1-C2-C3-N4 -173°; C2-C3-N4-H16 -171°; C1-C2-C5-C6 78°; C2-C5-C6-F7 57° | 0.0 |
| 2 | C1-C2-C3-N4 68°; C2-C3-N4-H16 -154°; C1-C2-C5-C6 177°; C2-C5-C6-F7 72° | 1.1 |
| 3 | C1-C2-C3-N4 67°; C2-C3-N4-H16 67°; C1-C2-C5-C6 176°; C2-C5-C6-F7 -49° | 4.7 |
| 4 | C1-C2-C3-N4 -63°; C2-C3-N4-H16 -71°; C1-C2-C5-C6 67°; C2-C5-C6-F7 -69° | 4.9 |
| 5 | C1-C2-C3-N4 -62°; C2-C3-N4-H16 64°; C1-C2-C5-C6 66°; C2-C5-C6-F7 50° | 5.1 |